Computed bonds broken and formed (isolated molecules, 298.15 K, bond dissociation enthalpies in kJ/mol, from a machine-learned potential, ±2 kJ/mol):

CSc1cocc1O + C → COc1cocc1SC + [H][H]; broken O-H in CSc1cocc1O 335, C-H in C 438; formed O-C in COc1cocc1SC 249, H-H in [H][H] 435; ΔH 773 - 684 = 89 kJ/mol